Geometry and vibrations of CC(=O)N[C@H]1SC[C@H]2C[C@H](Cl)C[C@@H]2[C@H](C(N)=O)[C@H]1C, C13H21ClN2O2S (computed, gas phase, Å, at the energy minimum)

Frequencies (harmonic, cm-1): 31, 48, 57, 67, 82, 103, 114, 129, 132, 160, 197, 205, 215, 223, 236, 269, 279, 317, 321, 342, 375, 397, 423, 425, 456, 474, 510, 532, 565, 572, 591, 628, 642, 690, 728, 739, 766, 774, 796, 831, 867, 881, 899, 946, 960, 974, 995, 1004, 1016, 1024, 1040, 1063, 1066, 1091, 1100, 1108, 1114, 1131, 1134, 1162, 1179, 1218, 1229, 1248, 1262, 1270, 1284, 1287, 1299, 1313, 1321, 1337, 1349, 1354, 1362, 1367, 1382, 1389, 1400, 1408, 1411, 1426, 1480, 1483, 1491, 1493, 1500, 1510, 1514, 1543, 1663, 1716, 1733, 3030, 3039, 3042, 3044, 3053, 3058, 3061, 3065, 3071, 3074, 3080, 3103, 3113, 3116, 3130, 3143, 3146, 3153, 3483, 3638, 3672
Zero-point energy: 212.4 kcal/mol
Entropy at 298.15 K (vibrations below 60 cm^-1 counted as 60): 600.6 J/(mol K)
Rotational constants (GHz): 0.629, 0.185, 0.164

40
CC(=O)N[C@H]1SC[C@H]2C[C@H](Cl)C[C@@H]2[C@H](C(N)=O)[C@H]1C C13H21ClN2O2S
H -2.626 -2.214 -2.372
S -1.958 0.955 0.644
H -0.787 -3.740 -0.496
N 2.439 -0.821 0.735
H -0.544 -1.489 -3.486
H 0.922 2.376 -2.119
H 0.138 0.187 1.500
C 0.866 -0.209 -1.084
C 1.834 -1.192 -0.415
H -0.309 -1.778 0.621
H 3.083 -1.489 1.121
H -1.181 -0.115 -1.663
H 0.400 -2.574 -2.443
H 2.307 0.056 1.220
H -3.126 -0.918 -0.097
H -2.449 -1.244 1.499
O 2.098 1.556 2.409
H 1.681 1.462 -0.032
C -1.712 -2.764 -2.149
C 0.693 1.143 -0.370
H 0.404 4.238 3.267
C 1.256 3.572 3.377
C 1.182 2.370 2.476
Cl -1.837 -4.288 -3.067
C -2.224 -0.839 0.514
C -1.080 -1.619 -0.133
H 2.172 4.114 3.156
C -0.480 -0.900 -1.372
H -0.714 2.861 1.909
O 2.047 -2.285 -0.921
H 1.313 3.227 4.407
H 0.054 3.167 -0.807
C 0.192 2.218 -1.327
C -0.484 -1.943 -2.498
H -0.759 1.948 -1.783
C -1.561 -2.990 -0.652
H -2.478 -3.337 -0.176
C -0.160 1.057 0.914
H 1.334 0.008 -2.050
N 0.055 2.236 1.743